Reaction enthalpies from bond strengths, calculated (gas phase, 298.15 K, bond dissociation enthalpies in kJ/mol, ±2 kJ/mol)

CC(C)(C)C(O)C(=O)OCC(=O)O + [H][H] -> CC(C)(C)CC(=O)OCC(=O)O + O; broken C-O in CC(C)(C)C(O)C(=O)OCC(=O)O 379.6, H-H in [H][H] 435.4; formed C-H in CC(C)(C)CC(=O)OCC(=O)O 399.2, O-H in O 496.4; ΔH 815.0 - 895.6 = -80.6 kJ/mol

COC(=O)c1cccc(OCNC(C)=O)c1 + CCl -> C + COC(=O)c1cccc(OCNC(C)=O)c1Cl; broken H-C in COC(=O)c1cccc(OCNC(C)=O)c1 477.6, C-Cl in CCl 349.7; formed H-C in C 438.0, C-Cl in COC(=O)c1cccc(OCNC(C)=O)c1Cl 381.8; ΔH 827.3 - 819.8 = 7.5 kJ/mol

C=Cc1ccncc1CO + O -> C=CO + OCc1cccnc1; broken C-C in C=Cc1ccncc1CO 484.4, O-H in O 496.4; formed C-O in C=CO 458.8, C-H in OCc1cccnc1 470.8; ΔH 980.8 - 929.6 = 51.2 kJ/mol